Enthalpies of isomers of C10H18O4, calculated (gas phase, 298.15 K, machine-learned potential, ±1 kJ/mol):

isomer: relative enthalpy (kJ/mol)
COC(=O)[C@@H]1CC[C@@H](CO)[C@H](CO)C1: 0
COC(=O)[C@@H]1CC[C@H](CO)[C@@H](CO)C1: 2
COC(=O)[C@@H]1CC[C@@H](CO)[C@@H](CO)C1: 7
COC(=O)[C@@H]1CC[C@H](CO)[C@H](CO)C1: 7